Reaction thermochemistry (calculated, gas phase, 298.15 K, ±1.8 to 4 kJ/mol)

reaction	heat of reaction (kJ/mol)
CC(=O)NCC=N + chlorine, ClCl = CC(=O)NC(Cl)C=N + hydrogen chloride, Cl	-112.9
CC(=O)NCC=N + chlorine, ClCl = N=CCNC(=O)CCl + hydrogen chloride, Cl	-111.0
CC(=O)NCC=N + hydrogen, [H][H] = CC(=O)NCCN	-92.9
CC(=O)NCC=N + methane, C = C=N + CCNC(C)=O	41.7
CC(=O)OC(=N)C[SiH3] + chlorine, ClCl = N=C(C[SiH3])OC(=O)CCl + hydrogen chloride, Cl	-94.1
CC(=O)OC(=N)C[SiH3] + methane, C = ethane, CC + N=C(C[SiH3])OC=O	43.6
CC(=O)OC(=N)C[SiH3] + water, O = acetic acid, CC(=O)O + N=C(O)C[SiH3]	-28.5
CC(=O)OC(=N)C[SiH3] + hydrogen, [H][H] = CC(=O)OC(N)C[SiH3]	-95.5
CC(=O)OCC(=N)O + chlorine, ClCl = N=C(O)COC(=O)CCl + hydrogen chloride, Cl	-93.2
CC(=O)OCC(=N)O + water, O = acetic acid, CC(=O)O + N=C(O)CO	11.5
CC(=O)OCC(=N)O + methane, C = ethyl acetate, CCOC(C)=O + N=CO	23.8
CC(=O)OCC(=N)O + chlorine, ClCl = CC(=O)OC(Cl)C(=N)O + hydrogen chloride, Cl	-110.4
CC(=O)OCC(=N)c1ccc(Cl)cc1 + chlorine, ClCl = CC(=O)OC(Cl)C(=N)c1ccc(Cl)cc1 + hydrogen chloride, Cl	-115.7
CC(=O)OCC(=N)c1ccc(Cl)cc1 + methane, C = ethane, CC + N=C(COC=O)c1ccc(Cl)cc1	43.2
CC(=O)OCC(=N)c1ccc(Cl)cc1 + chlorine, ClCl = CC(=O)OCC(=N)c1ccc(Cl)c(Cl)c1 + hydrogen chloride, Cl	-111.4
CC(=O)OCC(=N)c1ccc(Cl)cc1 + nitric acid, O[N+](=O)[O-] = CC(=O)OCC(=N)c1ccc(Cl)c([N+](=O)[O-])c1 + water, O	-95.5
CC(=O)OCC=N + water, O = acetic acid, CC(=O)O + N=CCO	0.9
CC(=O)OCC=N + methane, C = C=N + ethyl acetate, CCOC(C)=O	24.0
CC(=O)OCC=N + hydrogen, [H][H] = CC(=O)OCCN	-104.0
CC(=O)OCC=N + chlorine, ClCl = N=CCOC(=O)CCl + hydrogen chloride, Cl	-96.7
CC(C)(C)C(=N)CCC(=O)O + methylamine, CN = CNC(=O)CCC(=N)C(C)(C)C + water, O	-30.5
CC(C)(C)C(=N)CCC(=O)O + methane, C = CC(=N)CCC(=O)O + isobutane, CC(C)C	11.7
CC(C)(C)C(=N)CCC(=O)O + hydrogen, [H][H] = CC(C)(C)C(N)CCC(=O)O	-82.1
CC(C)(C)C(=N)CCC(=O)O + chlorine, ClCl = CC(C)(C)C(=N)C(Cl)CC(=O)O + hydrogen chloride, Cl	-109.3
CC(C)(C)CC(=N)C1CO1 + methane, C = isobutane, CC(C)C + CCC(=N)C1CO1	19.5
CC(C)(C)CC(=N)C1CO1 + hydrogen, [H][H] = CC(C)(C)CC(N)C1CO1	-82.4
CC(C)(C)CC(=N)C1CO1 + chlorine, ClCl = CC(C)(C)CC(=N)C1(Cl)CO1 + hydrogen chloride, Cl	-122.3
CC(C)(C)CC(=N)C1CO1 + water, O = CC(C)(C)CC(=N)C(O)CO	-103.0
CC(C)C(=N)CCC#N + chlorine, ClCl = CC(C)C(=N)C(Cl)CC#N + hydrogen chloride, Cl	-116.1
CC(C)C(=N)CCC#N + hydrogen, [H][H] = CC(C)C(N)CCC#N	-85.2
CC(C)C(=N)CCC#N + methane, C = acetonitrile, CC#N + CCC(=N)C(C)C	12.8
CC(C)C(=N)CCC#N + chlorine, ClCl = CC(C)C(=N)CC(Cl)C#N + hydrogen chloride, Cl	-100.2
CC(C)CC(=N)C#N + chlorine, ClCl = CC(C)C(Cl)C(=N)C#N + hydrogen chloride, Cl	-115.9
CC(C)CC(=N)C#N + chlorine, ClCl = CC(C)(Cl)CC(=N)C#N + hydrogen chloride, Cl	-129.0
CC(C)CC(=N)C#N + methane, C = acetonitrile, CC#N + CC(C)CC=N	7.8
CC(C)CC(=N)C#N + hydrogen, [H][H] = CC(C)CC(N)C#N	-96.7
CC(C)CC(=N)[N+](=O)[O-] + chlorine, ClCl = CC(CCl)CC(=N)[N+](=O)[O-] + hydrogen chloride, Cl	-121.6
CC(C)CC(=N)[N+](=O)[O-] + hydrogen, [H][H] = CC(C)CC(N)[N+](=O)[O-]	-110.3
CC(C)CC(=N)[N+](=O)[O-] + methane, C = ethane, CC + CCCC(=N)[N+](=O)[O-]	18.1
CC(C)CC(=N)[N+](=O)[O-] + methane, C = CC(=N)[N+](=O)[O-] + isobutane, CC(C)C	9.5
CC(C)CC(=N)[Si](C)(C)C + chlorine, ClCl = CC(C)C(Cl)C(=N)[Si](C)(C)C + hydrogen chloride, Cl	-126.9
CC(C)CC(=N)[Si](C)(C)C + methane, C = CC(=N)[Si](C)(C)C + isobutane, CC(C)C	11.2
CC(C)CC(=N)[Si](C)(C)C + chlorine, ClCl = CC(C)(Cl)CC(=N)[Si](C)(C)C + hydrogen chloride, Cl	-136.7
CC(C)CC(=N)[Si](C)(C)C + hydrogen, [H][H] = CC(C)CC(N)[Si](C)(C)C	-86.1
CC(C)CC=N + chlorine, ClCl = CC(C)C(Cl)C=N + hydrogen chloride, Cl	-124.8
CC(C)CC=N + chlorine, ClCl = CC(C)(Cl)CC=N + hydrogen chloride, Cl	-139.6
CC(C)CC=N + hydrogen, [H][H] = CC(C)CCN	-90.2
CC(C)CC=N + methane, C = isobutane, CC(C)C + CC=N	11.3